Isomers of C8H14NOPS (calculated, isolated molecules, 298.15 K, ±0.2 kcal/mol)

isomer	ΔH relative to the lowest isomer listed (kcal/mol)
C=C[C@@H](S/C=C\P(C)C)C(N)=O	0.0
C=C[C@@H](S/C=C/P(C)C)C(N)=O	1.2